Tautomers, computed (gas phase, 298.15 K, ±2 kJ/mol):

tautomer A: tautomer B; ΔH (A to B) (kJ/mol); ΔG (A to B) (kJ/mol)
- CS(=O)(=O)c1ncnc(O)n1: CS(=O)(=O)c1nc(=O)nc[nH]1; 26; 23
- CS(=O)(=O)c1ncnc(O)n1: CS(=O)(=O)c1ncnc(=O)[nH]1; 1; 0
- CS(=O)(=O)c1ncnc(O)n1: CS(=O)(=O)c1nc[nH]c(=O)n1; 2; 1
- CS(=O)(=O)c1nsc(O)c1S: CS(=O)(=O)C1=NSC(=O)C1S; 27; 27
- CS(=O)(=O)c1nsc(O)c1S: CS(=O)(=O)c1[nH]sc(=O)c1S; 3; 3
- CS(=O)(=O)c1oc(NO)nc1Cl: CS(=O)(=O)c1oc(=NO)[nH]c1Cl; 34; 32
- CSC(=Cc1nnc[nH]1)C1CCCC1: CSC(=Cc1nc[nH]n1)C1CCCC1; -15; -14
- CSC(=Cc1nnc[nH]1)C1CCCC1: CSC(=Cc1ncn[nH]1)C1CCCC1; -21; -22